Conformers (computed, isolated molecules, atoms numbered as in the SMILES, hydrogens last, ±0.1 kcal/mol):

**CN[C@]1(OC)CC[C@](N)([Si](C)(C)C)[C@@H](C)C1**

conformer: shape, relative energy (kcal/mol)
1: C1-N2-C3-O4 -63°; N2-C3-O4-C5 170°; C7-C8-N9-H28 60°; C7-C8-Si10-C11 38°; N2 on C3 axial; O4 on C3 equatorial; N9 on C8 axial; Si10 on C8 equatorial; C15 on C14 equatorial, 0.00
2: C1-N2-C3-O4 69°; N2-C3-O4-C5 62°; C7-C8-N9-H28 -166°; C7-C8-Si10-C11 156°; N2 on C3 axial; O4 on C3 equatorial; N9 on C8 axial; Si10 on C8 equatorial; C15 on C14 equatorial, 0.97
3: C1-N2-C3-O4 -64°; N2-C3-O4-C5 168°; C7-C8-N9-H28 -69°; C7-C8-Si10-C11 -78°; N2 on C3 axial; O4 on C3 equatorial; N9 on C8 axial; Si10 on C8 equatorial; C15 on C14 equatorial, 1.28
4: C1-N2-C3-O4 66°; N2-C3-O4-C5 55°; C7-C8-N9-H28 51°; C7-C8-Si10-C11 -83°; N2 on C3 equatorial; O4 on C3 axial; N9 on C8 equatorial; Si10 on C8 axial; C15 on C14 axial, 2.49
5: C1-N2-C3-O4 53°; N2-C3-O4-C5 63°; C7-C8-N9-H28 -50°; C7-C8-Si10-C11 66°, 2.97

**CN[C@]1(OC)CC[C@@](N)([Si](C)(C)C)[C@H](C)C1**

1: C1-N2-C3-O4 -49°; N2-C3-O4-C5 -62°; C7-C8-N9-H28 56°; C7-C8-Si10-C11 80°; N2 on C3 equatorial; O4 on C3 axial; N9 on C8 axial; Si10 on C8 equatorial; C15 on C14 equatorial, 0.00
2: C1-N2-C3-O4 175°; N2-C3-O4-C5 -65°; C7-C8-N9-H28 -52°; C7-C8-Si10-C11 -158°; N2 on C3 equatorial; O4 on C3 axial; N9 on C8 axial; Si10 on C8 equatorial; C15 on C14 equatorial, 2.22
3: C1-N2-C3-O4 -89°; N2-C3-O4-C5 60°; C7-C8-N9-H28 -178°; C7-C8-Si10-C11 -38°; N2 on C3 equatorial; O4 on C3 axial; N9 on C8 axial; Si10 on C8 equatorial; C15 on C14 equatorial, 2.36
4: C1-N2-C3-O4 55°; N2-C3-O4-C5 56°; C7-C8-N9-H28 -173°; C7-C8-Si10-C11 -44°; hydrogen bond N9-H···N2 2.20 Å, 3.29
5: C1-N2-C3-O4 -53°; N2-C3-O4-C5 -62°; C7-C8-N9-H28 -57°; C7-C8-Si10-C11 -59°, 3.72

**CN[C@]1(OC)CC[C@@](N)([Si](C)(C)C)[C@@H](C)C1**

1: C1-N2-C3-O4 53°; N2-C3-O4-C5 54°; C7-C8-N9-H28 177°; C7-C8-Si10-C11 47°; N2 on C3 equatorial; O4 on C3 axial; N9 on C8 axial; Si10 on C8 equatorial; C15 on C14 axial, 0.00
2: C1-N2-C3-O4 53°; N2-C3-O4-C5 62°; C7-C8-N9-H28 -171°; C7-C8-Si10-C11 73°, 1.44
3: C1-N2-C3-O4 174°; N2-C3-O4-C5 -66°; C7-C8-N9-H28 -65°; C7-C8-Si10-C11 173°; N2 on C3 equatorial; O4 on C3 axial; N9 on C8 axial; Si10 on C8 equatorial; C15 on C14 axial, 2.39
4: C1-N2-C3-O4 -89°; N2-C3-O4-C5 55°; C7-C8-N9-H28 176°; C7-C8-Si10-C11 47°; N2 on C3 equatorial; O4 on C3 axial; N9 on C8 axial; Si10 on C8 equatorial; C15 on C14 axial, 3.10
5: C1-N2-C3-O4 69°; N2-C3-O4-C5 60°; C7-C8-N9-H28 -175°; C7-C8-Si10-C11 -49°, 3.15

**CN[C@]1(OC)CCC[C@H]1S**

1: C1-N2-C3-O4 172°; N2-C3-O4-C5 -66°; C8-C9-S10-H25 66°, 0.00
2: C1-N2-C3-O4 52°; N2-C3-O4-C5 57°; C8-C9-S10-H25 144°, 0.35
3: C1-N2-C3-O4 -70°; N2-C3-O4-C5 -65°; C8-C9-S10-H25 162°, 1.19
4: C1-N2-C3-O4 -62°; N2-C3-O4-C5 -61°; C8-C9-S10-H25 68°, 2.17
5: C1-N2-C3-O4 -70°; N2-C3-O4-C5 -64°; C8-C9-S10-H25 -48°, 2.29

**CN[C@]1(OC)CCC[C@@H]1S**

1: C1-N2-C3-O4 53°; N2-C3-O4-C5 60°; C8-C9-S10-H25 -55°, 0.00
2: C1-N2-C3-O4 50°; N2-C3-O4-C5 59°; C8-C9-S10-H25 -40°, 1.25
3: C1-N2-C3-O4 -62°; N2-C3-O4-C5 -62°; C8-C9-S10-H25 -36°, 1.34
4: C1-N2-C3-O4 56°; N2-C3-O4-C5 -167°; C8-C9-S10-H25 177°, 1.83
5: C1-N2-C3-O4 63°; N2-C3-O4-C5 166°; C8-C9-S10-H25 -46°, 2.67

**CN[C@]1(OC)CCC[C@H]2NCCC[C@H]21**

1: C1-N2-C3-O4 -54°; N2-C3-O4-C5 -57°, 0.00
2: C1-N2-C3-O4 58°; N2-C3-O4-C5 44°, 0.43
3: C1-N2-C3-O4 -64°; N2-C3-O4-C5 -59°; hydrogen bond N10-H···O4 2.23 Å, 0.96
4: C1-N2-C3-O4 -59°; N2-C3-O4-C5 -61°, 1.29
5: C1-N2-C3-O4 171°; N2-C3-O4-C5 -62°, 1.34